Bond strengths of CC(=O)OCC(=O)OCS, calculated (gas phase, 298.15 K, ±0.02 eV)

bond	radicals formed	bond dissociation enthalpy (eV)
C-O	C[C]=O (acetyl radical) + [O]CC(=O)OCS	4.421
C-O	CC(=O)OC[C]=O + [O]CS	4.321
C-H	[CH2]C(=O)OCC(=O)OCS + [H] (hydrogen atom)	4.298
C-H	CC(=O)OCC(=O)O[CH]S + [H] (hydrogen atom)	4.224
C-C	[CH3] (methyl radical) + O=[C]OCC(=O)OCS	4.188
C-H	CC(=O)O[CH]C(=O)OCS + [H] (hydrogen atom)	4.033
C-C	[CH2]OC(C)=O + O=[C]OCS	3.977
S-H	CC(=O)OCC(=O)OC[S] + [H] (hydrogen atom)	3.812
C-O	CC(=O)OCC([O])=O + [CH2]S	3.697
C-O	CC([O])=O + [CH2]C(=O)OCS	3.590
C-S	[CH2]OC(=O)COC(C)=O + [SH] (sulfanyl radical)	3.252